## Calculated isomers (gas phase, 298.15 K, ±0.011 eV)

### C6H14O3

isomer: ΔH relative to the lowest isomer listed (eV)
CC[C@@H](O)[C@@H](O)CCO: 0.000
CC[C@@H](O)[C@H](O)CCO: 0.006

### C10H8N2O2

C#C[C@@H]1N[C@H]1c1ccc([N+](=O)[O-])cc1: 0.000
C#C[C@@H]1N[C@@H]1c1ccc([N+](=O)[O-])cc1: 0.050

### C2H6O3S

OC(O)(O)CS: 0.000
methyl methanesulfonate, COS(C)(=O)=O: 0.825

### C14H23NO

OC[C@@H]1CCC[C@@H](C#C[C@@H]2CCCCN2)C1: 0.000
OC[C@@H]1CCC[C@H](C#C[C@@H]2CCCCN2)C1: 0.182